# Bond lengths and angles of CS(=O)(=O)/C=N/C[N+](=O)[O-] (computed, isolated molecules, atoms numbered as in the SMILES, hydrogens last)

| bond | length (Å) |
| --- | --- |
| C1-S2 | 1.757 |
| S2=O3 | 1.431 |
| S2=O4 | 1.431 |
| S2-C5 | 1.780 |
| C5=N6 | 1.261 |
| N6-C7 | 1.434 |
| C7-N8 | 1.504 |
| N8=O9 | 1.215 |
| N8-O10 | 1.219 |

| angle | value (degrees) |
| --- | --- |
| C1-S2-O3 | 109.5 |
| C1-S2-O4 | 109.7 |
| C1-S2-C5 | 103.7 |
| O3-S2-O4 | 120.3 |
| O3-S2-C5 | 105.7 |
| O4-S2-C5 | 106.6 |
| S2-C5-N6 | 120.2 |
| C5-N6-C7 | 117.1 |
| N6-C7-N8 | 109.4 |
| C7-N8-O9 | 117.9 |
| C7-N8-O10 | 115.5 |
| O9-N8-O10 | 126.5 |